Effects of one substituent (calculated, gas phase, 298.15 K, ±2 kJ/mol):

Bond dissociation enthalpy

substituent,molecule,product,bond dissociation enthalpy (kJ/mol)
nitro,O=CN1CCN([N+](=O)[O-])CC1,O=CN1C[CH]N([N+](=O)[O-])CC1 + [H],395.7
fluoro,O=CN1CCN(F)CC1,O=CN1C[CH]N(F)CC1 + [H],407.4
hydroxy,O=CN1CCN(O)CC1,O=CN1C[CH]N(O)CC1 + [H],403.3
methylthio,CSN1CCN(C=O)CC1,CSN1[CH]CN(C=O)CC1 + [H],394.6
cyano,N#CN1CCN(C=O)CC1,N#CN1[CH]CN(C=O)CC1 + [H],402.9
tert-butyl,CC(C)(C)N1CCN(C=O)CC1,CC(C)(C)N1[CH]CN(C=O)CC1 + [H],388.0
methylsulfonyl,CS(=O)(=O)N1CCN(C=O)CC1,CS(=O)(=O)N1[CH]CN(C=O)CC1 + [H],399.8
vinyl,C=CN1CCN(C=O)CC1,C=CN1[CH]CN(C=O)CC1 + [H],388.4
methyl,CN1CCN(C=O)CC1,CN1[CH]CN(C=O)CC1 + [H],389.5
carbamoyl,NC(=O)N1CCN(C=O)CC1,NC(=O)N1[CH]CN(C=O)CC1 + [H],395.5
mercapto,O=CN1CCN(S)CC1,O=CN1C[CH]N(S)CC1 + [H],398.4
acetoxy,CC(=O)ON1CCN(C=O)CC1,CC(=O)ON1[CH]CN(C=O)CC1 + [H],405.2

substituent,molecule,product,bond dissociation enthalpy (kJ/mol)
bromo,Sc1ccc(Br)[nH]1,SC1=CC=C(Br)[N]1 + [H],349.4
vinyl,C=Cc1ccc(S)[nH]1,C=CC1=CC=C(S)[N]1 + [H],347.2
trifluoromethyl,FC(F)(F)c1ccc(S)[nH]1,FC(F)(F)C1=CC=C(S)[N]1 + [H],370.5
fluoro,Fc1ccc(S)[nH]1,FC1=CC=C(S)[N]1 + [H],332.6
methoxy,COc1ccc(S)[nH]1,COC1=CC=C(S)[N]1 + [H],303.7
phenyl,Sc1ccc(-c2ccccc2)[nH]1,SC1=CC=C(c2ccccc2)[N]1 + [H],343.7
carboxy,O=C(O)c1ccc(S)[nH]1,O=C(O)C1=CC=C(S)[N]1 + [H],384.3
ethynyl,C#Cc1ccc(S)[nH]1,C#CC1=CC=C(S)[N]1 + [H],359.5
chloro,Sc1ccc(Cl)[nH]1,SC1=CC=C(Cl)[N]1 + [H],346.8
methoxycarbonyl,COC(=O)c1ccc(S)[nH]1,COC(=O)C1=CC=C(S)[N]1 + [H],383.5
isopropyl,CC(C)c1ccc(S)[nH]1,CC(C)C1=CC=C(S)[N]1 + [H],354.7
hydroxy,Oc1ccc(S)[nH]1,OC1=CC=C(S)[N]1 + [H],315.1

Deprotonation enthalpy

substituent,molecule,product,deprotonation enthalpy (kJ/mol)
acetyl,CC(=O)CCCCCS,CC(=O)[CH-]CCCCS,1493.6
methylsulfonyl,CS(=O)(=O)CCCCCS,CS(=O)(=O)[CH-]CCCCS,1527.4
carboxy,O=C(O)CCCCCS,O=C(O)[CH-]CCCCS,1527.8
carbamoyl,NC(=O)CCCCCS,NC(=O)[CH-]CCCCS,1527.2
cyano,N#CCCCCCS,N#C[CH-]CCCCS,1548.5
methoxycarbonyl,COC(=O)CCCCCS,COC(=O)[CH-]CCCCS,1526.1
nitro,O=[N+]([O-])CCCCCS,O=[N+]([O-])[CH-]CCCCS,1473.4
formyl,O=CCCCCCS,O=C[CH-]CCCCS,1478.5